# Computed reaction enthalpies from bond strengths (isolated molecules, 298.15 K, bond dissociation enthalpies in kJ/mol, ±2 kJ/mol)

CC(C)(C)C1CCN(CO)C1 + F -> OCN1CCC(F)C1 + CC(C)C
Broken: C-C in CC(C)(C)C1CCN(CO)C1 348.2, F-H in F 570.3
Formed: C-F in OCN1CCC(F)C1 472.9, C-H in CC(C)C 404.9
ΔH = 918.5 - 877.8 = 40.7 kJ/mol

CC(C)(C)C1CCN(c2ccccc2)C1 + [H][H] -> CC(C)C + c1ccc(N2CCCC2)cc1
Broken: C-C in CC(C)(C)C1CCN(c2ccccc2)C1 351.5, H-H in [H][H] 435.4
Formed: C-H in CC(C)C 404.9, C-H in c1ccc(N2CCCC2)cc1 410.7
ΔH = 786.9 - 815.6 = -28.7 kJ/mol

CC(C)(C)N1CCC(Br)C1 + N -> NBr + CC(C)(C)N1CCCC1
Broken: Br-C in CC(C)(C)N1CCC(Br)C1 287.8, N-H in N 448.6
Formed: Br-N in NBr 217.8, C-H in CC(C)(C)N1CCCC1 406.6
ΔH = 736.4 - 624.4 = 112.0 kJ/mol